**Bond strengths (calculated, gas phase, 298.15 K, ±2 kJ/mol)**

**CCCS(=O)(=O)NCS**

bond: radicals formed; bond dissociation enthalpy (kJ/mol)
- C-C: [CH3] + [CH2]CS(=O)(=O)NCS; 376
- C-C: [CH2]C + [CH2]S(=O)(=O)NCS; 385
- C-S: [CH2]CC + O=[S](=O)NCS; 319
- N-S: CCC[S](=O)=O + [NH]CS; 309
- C-N: CCCS([NH])(=O)=O + [CH2]S; 344
- C-S: [CH2]NS(=O)(=O)CCC + [SH]; 294
- C-H: [CH2]CCS(=O)(=O)NCS + [H]; 426
- C-H: C[CH]CS(=O)(=O)NCS + [H]; 410
- C-H: CC[CH]S(=O)(=O)NCS + [H]; 418
- N-H: CCCS(=O)(=O)[N]CS + [H]; 419
- C-H: CCCS(=O)(=O)N[CH]S + [H]; 392
- S-H: CCCS(=O)(=O)NC[S] + [H]; 372

**CCNS(=O)(=O)CC**

- C-C: [CH3] + [CH2]NS(=O)(=O)CC; 358
- C-N: [CH2]C + CCS([NH])(=O)=O; 369
- N-S: CC[NH] + CC[S](=O)=O; 313
- C-S: CCN[S](=O)=O + [CH2]C; 311
- C-C: [CH2]S(=O)(=O)NCC + [CH3]; 389
- C-H: [CH2]CNS(=O)(=O)CC + [H]; 428
- C-H: C[CH]NS(=O)(=O)CC + [H]; 394
- N-H: CC[N]S(=O)(=O)CC + [H]; 418
- C-H: C[CH]S(=O)(=O)NCC + [H]; 419
- C-H: [CH2]CS(=O)(=O)NCC + [H]; 425

**CCNS(=O)(=O)CC#N**

- C-C: [CH3] + [CH2]NS(=O)(=O)CC#N; 360
- C-N: [CH2]C + N#CCS([NH])(=O)=O; 383
- N-S: CC[NH] + N#CC[S](=O)=O; 327
- C-S: CCN[S](=O)=O + [CH2]C#N; 261
- C-C: [CH2]S(=O)(=O)NCC + [C]#N; 494
- C-H: [CH2]CNS(=O)(=O)CC#N + [H]; 428
- C-H: C[CH]NS(=O)(=O)CC#N + [H]; 395
- N-H: CC[N]S(=O)(=O)CC#N + [H]; 426
- C-H: CCNS(=O)(=O)[CH]C#N + [H]; 400

**CCNS(=O)(=O)CC=O**

- C-C: [CH3] + [CH2]NS(=O)(=O)CC=O; 361
- C-N: [CH2]C + [NH]S(=O)(=O)CC=O; 378
- N-S: CC[NH] + O=CC[S](=O)=O; 322
- C-S: CCN[S](=O)=O + [CH2]C=O; 271
- C-C: [CH2]S(=O)(=O)NCC + [CH]=O; 350
- C-H: [CH2]CNS(=O)(=O)CC=O + [H]; 428
- C-H: C[CH]NS(=O)(=O)CC=O + [H]; 395
- N-H: CC[N]S(=O)(=O)CC=O + [H]; 426
- C-H: CCNS(=O)(=O)[CH]C=O + [H]; 402
- C-H: CCNS(=O)(=O)C[C]=O + [H]; 379

**CCNS(=O)(=O)CCl**

- C-C: [CH3] + [CH2]NS(=O)(=O)CCl; 360
- C-N: [CH2]C + [NH]S(=O)(=O)CCl; 381
- N-S: CC[NH] + O=[S](=O)CCl; 323
- C-S: CCN[S](=O)=O + [CH2]Cl; 286
- C-Cl: [CH2]S(=O)(=O)NCC + [Cl]; 345
- C-H: [CH2]CNS(=O)(=O)CCl + [H]; 428
- C-H: C[CH]NS(=O)(=O)CCl + [H]; 395
- N-H: CC[N]S(=O)(=O)CCl + [H]; 426
- C-H: CCNS(=O)(=O)[CH]Cl + [H]; 409

**CCNS(=O)(=O)CSC**

- C-C: [CH3] + [CH2]NS(=O)(=O)CSC; 358
- C-N: [CH2]C + CSCS([NH])(=O)=O; 384
- N-S: CC[NH] + CSC[S](=O)=O; 315
- C-S: CCN[S](=O)=O + [CH2]SC; 280
- C-S: [CH2]S(=O)(=O)NCC + C[S]; 318
- C-S: CCNS(=O)(=O)C[S] + [CH3]; 320
- C-H: [CH2]CNS(=O)(=O)CSC + [H]; 428
- C-H: C[CH]NS(=O)(=O)CSC + [H]; 393
- N-H: CC[N]S(=O)(=O)CSC + [H]; 424
- C-H: CCNS(=O)(=O)[CH]SC + [H]; 391
- C-H: [CH2]SCS(=O)(=O)NCC + [H]; 401

**CCNS(C)(=O)=O**

- C-C: [CH3] + [CH2]NS(C)(=O)=O; 358
- C-N: [CH2]C + CS([NH])(=O)=O; 368
- N-S: CC[NH] + C[S](=O)=O; 313
- C-S: CCN[S](=O)=O + [CH3]; 310
- C-H: [CH2]CNS(C)(=O)=O + [H]; 428
- C-H: C[CH]NS(C)(=O)=O + [H]; 395
- N-H: CC[N]S(C)(=O)=O + [H]; 416
- C-H: [CH2]S(=O)(=O)NCC + [H]; 435

**CCS(=O)(=O)NCC=O**

- C-C: [CH3] + [CH2]S(=O)(=O)NCC=O; 389
- C-S: [CH2]C + O=CCN[S](=O)=O; 314
- N-S: CC[S](=O)=O + [NH]CC=O; 312
- C-N: CCS([NH])(=O)=O + [CH2]C=O; 338
- C-C: [CH2]NS(=O)(=O)CC + [CH]=O; 328
- C-H: [CH2]CS(=O)(=O)NCC=O + [H]; 424
- C-H: C[CH]S(=O)(=O)NCC=O + [H]; 415
- N-H: CCS(=O)(=O)[N]CC=O + [H]; 431
- C-H: CCS(=O)(=O)N[CH]C=O + [H]; 336
- C-H: CCS(=O)(=O)NC[C]=O + [H]; 378